Computed enthalpies of isomers (isolated molecules, 298.15 K)

C13H15Cl (±3 kJ/mol):

| isomer | enthalpy above the lowest of these (kJ/mol) |
| --- | --- |
| CC(C)(C)[C@@H]1C=C1c1ccc(Cl)cc1 | 81.9 |
| Cc1cccc(C#CC(C)(C)C)c1Cl | 0.9 |
| CC[C@@H]1C[C@H]1/C=C/c1ccc(Cl)cc1 | 0.0 |

C11H13ClO (±1 kJ/mol):

| isomer | enthalpy above the lowest of these (kJ/mol) |
| --- | --- |
| ClC/C=C/OCCc1ccccc1 | 0.1 |
| ClC/C=C\OCCc1ccccc1 | 0.0 |

C8H9NO3 (±0.9 kJ/mol):

| isomer | enthalpy above the lowest of these (kJ/mol) |
| --- | --- |
| C#CC[C@@H](O)/C=C\C(=O)C(N)=O | 3.5 |
| C#CC[C@@H](O)/C=C/C(=O)C(N)=O | 0.0 |